Conformers (calculated, gas phase, atoms numbered as in the SMILES, hydrogens last, machine-learned potential, ±0.1 kcal/mol):

O=S(=O)(c1nnns1)[C@@H]1CC[C@H]2SCNC[C@@H]2C1:

conformer,shape,relative energy (kcal/mol)
1,O1-S2-C4-N5 152°; O1-S2-C9-C10 75°; S2 on C9 equatorial; S13 on C12 equatorial; C16 on C17 equatorial; C11 on C12 equatorial; C18 on C17 equatorial,0.00
2,O1-S2-C4-N5 75°; O1-S2-C9-C10 -178°; S2 on C9 equatorial; S13 on C12 equatorial; C16 on C17 equatorial; C11 on C12 equatorial; C18 on C17 equatorial,0.03
3,O1-S2-C4-N5 171°; O1-S2-C9-C10 -57°; S2 on C9 equatorial; S13 on C12 equatorial; C16 on C17 equatorial; C11 on C12 equatorial; C18 on C17 equatorial,0.53
4,O1-S2-C4-N5 -168°; O1-S2-C9-C10 -175°; S2 on C9 equatorial; S13 on C12 equatorial; C16 on C17 equatorial; C11 on C12 equatorial; C18 on C17 equatorial,0.65
5,O1-S2-C4-N5 75°; O1-S2-C9-C10 -178°; S2 on C9 equatorial; S13 on C12 equatorial; C16 on C17 equatorial; C11 on C12 equatorial; C18 on C17 equatorial,2.72

O=S(=O)(c1nnns1)[C@@H]1CC[C@H]2SCNC[C@H]2C1:

conformer,shape,relative energy (kcal/mol)
1,O1-S2-C4-N5 -78°; O1-S2-C9-C10 -58°; S2 on C9 equatorial; S13 on C12 equatorial; C16 on C17 axial; C11 on C12 axial; C18 on C17 equatorial,0.00
2,O1-S2-C4-N5 -155°; O1-S2-C9-C10 48°; S2 on C9 equatorial; S13 on C12 equatorial; C16 on C17 axial; C11 on C12 axial; C18 on C17 equatorial,0.01
3,O1-S2-C4-N5 -57°; O1-S2-C9-C10 169°; S2 on C9 equatorial; S13 on C12 equatorial; C16 on C17 axial; C11 on C12 axial; C18 on C17 equatorial,0.74
4,O1-S2-C4-N5 -77°; O1-S2-C9-C10 -58°; S2 on C9 equatorial; S13 on C12 equatorial; C16 on C17 axial; C11 on C12 axial; C18 on C17 equatorial,2.57
5,O1-S2-C4-N5 -160°; O1-S2-C9-C10 48°; S2 on C9 equatorial; S13 on C12 equatorial; C16 on C17 axial; C11 on C12 axial; C18 on C17 equatorial,2.67

C[C@@H](c1ccc2c(c1)OCCC2)[C@@H]1CCC[C@@]23CCC[C@@H]2C[C@@H]13:

conformer,shape,relative energy (kcal/mol)
1,C1-C2-C3-C4 66°; C1-C2-C13-C14 -179°,0.00
2,C1-C2-C3-C4 -149°; C1-C2-C13-C14 58°,0.47
3,C1-C2-C3-C4 32°; C1-C2-C13-C14 58°,0.71
4,C1-C2-C3-C4 -118°; C1-C2-C13-C14 179°,0.89
5,C1-C2-C3-C4 64°; C1-C2-C13-C14 -180°,0.91

C[C@@H](c1ccc2c(c1)OCCC2)[C@@H]1CCC[C@@]23CCC[C@@H]2C[C@H]13:

conformer,shape,relative energy (kcal/mol)
1,C1-C2-C3-C4 63°; C1-C2-C13-C14 -176°; C2 on C13 axial; C18 on C17 axial; C21 on C17 equatorial; C22 on C23 equatorial,0.00
2,C1-C2-C3-C4 -119°; C1-C2-C13-C14 -175°; C2 on C13 axial; C18 on C17 axial; C21 on C17 equatorial; C22 on C23 equatorial,0.01
3,C1-C2-C3-C4 59°; C1-C2-C13-C14 -170°,1.82
4,C1-C2-C3-C4 -122°; C1-C2-C13-C14 -169°,1.84

C[C@@H](c1ccc2c(c1)OCCC2)[C@@H]1CCC[C@]23CCC[C@H]2C[C@H]13:

conformer,shape,relative energy (kcal/mol)
1,C1-C2-C3-C4 64°; C1-C2-C13-C14 -177°,0.00
2,C1-C2-C3-C4 -123°; C1-C2-C13-C14 -180°,0.03
3,C1-C2-C3-C4 -119°; C1-C2-C13-C14 -178°,0.73
4,C1-C2-C3-C4 64°; C1-C2-C13-C14 -178°,0.74
5,C1-C2-C3-C4 26°; C1-C2-C13-C14 68°,1.04

C#CCNc1cccc(C(F)(F)F)c1:

conformer,shape,relative energy (kcal/mol)
1,C2-C3-N4-C5 61°; C3-N4-C5-C6 -163°; C8-C9-C10-F11 -29°,0.00
2,C2-C3-N4-C5 61°; C3-N4-C5-C6 20°; C8-C9-C10-F11 -146°,0.13
3,C2-C3-N4-C5 -170°; C3-N4-C5-C6 165°; C8-C9-C10-F11 -28°,0.41
4,C2-C3-N4-C5 -171°; C3-N4-C5-C6 -18°; C8-C9-C10-F11 149°,0.59
5,C2-C3-N4-C5 -81°; C3-N4-C5-C6 -163°; C8-C9-C10-F11 147°,1.00